Computed conformers (gas phase, atoms numbered as in the SMILES, hydrogens last, ±0.4 kJ/mol)

CSc1ccc2c(C(C)=O)c[nH]c2c1

conformer	shape	ΔE (kJ/mol)
1	C1-S2-C3-C4 -179°; C6-C7-C8-C9 -180°	0.00
2	C1-S2-C3-C4 66°; C6-C7-C8-C9 -178°	1.83
3	C1-S2-C3-C4 56°; C6-C7-C8-C9 -180°	1.89
4	C1-S2-C3-C4 67°; C6-C7-C8-C9 0°	5.70
5	C1-S2-C3-C4 -62°; C6-C7-C8-C9 0°	5.75

CSc1ccc2c(C(C)C)c[nH]c2c1

conformer	shape	ΔE (kJ/mol)
1	C1-S2-C3-C4 71°; C6-C7-C8-C9 63°	0.00
2	C1-S2-C3-C4 -62°; C6-C7-C8-C9 62°	0.10
3	C1-S2-C3-C4 -66°; C6-C7-C8-C9 -116°	2.91